## Reaction enthalpies from bond strengths, computed (gas phase, 298.15 K, bond dissociation enthalpies in kcal/mol, machine-learned potential, ±0.5 kcal/mol)

CC(=O)CC(N)CCN + hydrogen peroxide, OO → hydroxylamine, NO + CC(=O)CC(O)CCN; broken N-C in CC(=O)CC(N)CCN 85.8, O-O in hydrogen peroxide, OO 50.1; formed N-O in hydroxylamine, NO 63.6, C-O in CC(=O)CC(O)CCN 98.0; ΔH 135.9 - 161.6 = -25.7 kcal/mol